Isomers of C2H2ClN3S (calculated, gas phase, 298.15 K, from a machine-learned potential, ±1.4 kJ/mol)

isomer: enthalpy above the lowest of these (kJ/mol)
N#CNC(=S)NCl: 177
Nc1nc(Cl)ns1: 0